**Computed conformers of Cc1ccc(CC(=O)/C=C(\N)O)cc1 (isolated molecules, atoms numbered as in the SMILES, hydrogens last, ±0.4 kJ/mol)**

| conformer | shape | energy above the lowest (kJ/mol) |
| --- | --- | --- |
| 1 | C4-C5-C6-C7 98°; C5-C6-C7-O8 169°; C6-C7-C9-C10 -179°; C9-C10-N11-H23 1°; C9-C10-O12-H25 0°; hydrogen bond N11-H···O8 1.83 Å | 0.00 |
| 2 | C4-C5-C6-C7 -67°; C5-C6-C7-O8 94°; C6-C7-C9-C10 177°; C9-C10-N11-H23 -176°; C9-C10-O12-H25 2°; hydrogen bond N11-H···O8 1.86 Å | 1.31 |
| 3 | C4-C5-C6-C7 59°; C5-C6-C7-O8 -92°; C6-C7-C9-C10 -177°; C9-C10-N11-H23 1°; C9-C10-O12-H25 0°; hydrogen bond N11-H···O8 1.85 Å | 1.55 |
| 4 | C4-C5-C6-C7 -111°; C5-C6-C7-O8 -115°; C6-C7-C9-C10 176°; C9-C10-N11-H23 -8°; C9-C10-O12-H25 -161°; hydrogen bond N11-H···O8 1.86 Å | 14.27 |
| 5 | C4-C5-C6-C7 114°; C5-C6-C7-O8 109°; C6-C7-C9-C10 175°; C9-C10-N11-H23 -8°; C9-C10-O12-H25 -161°; hydrogen bond N11-H···O8 1.85 Å | 14.41 |